# Geometry and vibrations, calculated (isolated molecules, Å, at the energy minimum)

## O=S(=O)(N[C@@H]1OCC[C@H]2CCO[C@H]21)c1ncc[nH]1, C10H15N3O4S

33
C10H15N3O4S
C 0.247 -0.307 3.117
C -0.242 0.089 0.158
H 1.947 -1.517 2.966
H 0.192 2.154 -2.003
N 0.990 -1.429 3.264
H -1.297 -1.193 -3.539
O -1.686 -0.507 -1.645
H -1.736 1.808 -3.411
H 2.151 0.948 -0.545
C 0.176 -2.369 3.828
H 0.896 -0.713 -2.776
O 0.616 2.280 3.121
O 2.273 0.758 2.070
H -0.510 0.934 -4.336
S 0.924 1.120 2.359
H 2.668 -0.655 -1.080
H -1.943 -2.165 4.400
O 0.903 -0.649 -0.124
H 1.866 0.737 -3.022
H -1.696 1.361 -0.766
C -1.041 -1.752 3.987
N 0.091 1.284 0.958
H -0.892 -0.587 0.717
C -0.983 0.585 -1.078
C -0.088 1.117 -2.192
C 1.162 0.253 -2.344
H -0.709 1.880 1.131
N -0.989 -0.460 3.531
C -1.034 0.974 -3.383
H 0.517 -3.360 4.061
C -1.768 -0.331 -3.065
H -2.816 -0.303 -3.359
C 1.816 0.014 -1.000

Vibrational wavenumbers, cm⁻¹: 30, 31, 49, 80, 91, 130, 170, 175, 191, 208, 252, 296, 321, 350, 362, 370, 411, 442, 513, 543, 550, 607, 646, 659, 692, 702, 713, 736, 765, 769, 818, 842, 865, 883, 901, 916, 927, 951, 974, 982, 1020, 1029, 1044, 1051, 1071, 1084, 1102, 1121, 1142, 1176, 1180, 1188, 1204, 1222, 1226, 1252, 1271, 1276, 1308, 1319, 1334, 1352, 1361, 1369, 1391, 1394, 1404, 1406, 1417, 1430, 1455, 1465, 1483, 1486, 1499, 1515, 1541, 1549, 2966, 3043, 3048, 3056, 3059, 3062, 3077, 3090, 3097, 3117, 3128, 3266, 3290, 3553, 3650
Zero-point energy: 168.0 kcal/mol
Entropy at 298.15 K (vibrations below 60 cm^-1 counted as 60): 526.1 J/(mol K)
Rotational constants (GHz): 0.744, 0.261, 0.236

## c1ccc(OC[C@@H]2NCC[C@@H]3CCCCNC[C@@H]32)nc1, C16H25N3O

45
C16H25N3O
C -0.005 3.637 0.201
C 0.882 2.410 0.443
H 0.628 4.456 -0.153
H -3.333 -2.990 -0.324
H -2.704 2.719 0.449
O 0.494 -2.135 1.599
H -1.647 4.429 -0.923
N -1.641 1.099 -0.269
C -0.519 -2.958 1.272
C -0.905 0.550 -1.410
H 4.231 0.003 0.089
H 3.205 1.141 -1.812
H -1.398 -6.173 1.790
H -2.383 0.463 -0.015
H 2.689 -1.756 0.189
H 0.343 1.711 1.073
C 2.862 1.401 -0.808
H 2.915 0.504 1.145
H -1.096 1.148 -2.308
H 0.441 -4.567 2.329
H -0.423 3.964 1.157
C 0.989 -0.773 -0.337
C -2.195 2.432 -0.474
H -1.284 -0.453 -1.620
C 0.430 -0.789 1.087
H -0.588 -0.422 1.137
H 0.560 -1.649 -0.830
H 1.755 2.744 1.012
H 1.218 2.423 -1.675
H 0.999 0.142 -2.206
H -2.947 2.448 -1.278
H -3.341 -5.353 0.423
C -0.419 -4.276 1.745
H 3.416 2.284 -0.482
C -1.136 3.470 -0.811
N 2.444 -0.946 -0.367
H -0.717 3.247 -1.793
C 3.165 0.230 0.109
C 1.362 1.720 -0.849
C 0.612 0.428 -1.220
C -2.517 -3.384 0.268
C -1.439 -5.150 1.443
H 1.055 -0.219 1.770
C -2.523 -4.699 0.683
N -1.533 -2.511 0.550

Vibrational wavenumbers, cm⁻¹: 20, 43, 54, 90, 121, 135, 172, 180, 189, 228, 247, 272, 302, 309, 326, 341, 362, 413, 419, 436, 453, 484, 515, 530, 540, 572, 614, 630, 630, 694, 749, 772, 784, 794, 795, 813, 823, 829, 860, 874, 879, 891, 919, 938, 968, 978, 978, 1003, 1006, 1009, 1029, 1036, 1050, 1059, 1064, 1076, 1099, 1114, 1123, 1132, 1151, 1160, 1166, 1181, 1193, 1211, 1229, 1238, 1258, 1276, 1286, 1291, 1300, 1315, 1318, 1320, 1335, 1341, 1351, 1365, 1367, 1379, 1383, 1388, 1400, 1408, 1414, 1423, 1428, 1430, 1468, 1475, 1479, 1487, 1492, 1493, 1496, 1500, 1504, 1511, 1517, 1524, 1618, 1650, 2934, 2951, 2988, 3002, 3011, 3012, 3026, 3032, 3040, 3041, 3050, 3054, 3057, 3077, 3080, 3080, 3103, 3145, 3172, 3184, 3193, 3216, 3222, 3519, 3549
Zero-point energy: 253.1 kcal/mol
Entropy at 298.15 K (vibrations below 60 cm^-1 counted as 60): 548.2 J/(mol K)
Rotational constants (GHz): 0.588, 0.223, 0.179

## c1ccc(OC[C@@H]2NCC[C@@H]3CCCCNC[C@H]32)nc1, C16H25N3O

45
C16H25N3O
H -0.855 -1.581 -1.399
C 5.307 1.592 -1.556
C -2.085 0.083 -1.914
H -0.408 -2.635 2.501
H 0.387 1.641 1.605
H -3.556 -0.069 0.642
H 0.643 -1.731 0.639
H -1.490 0.441 0.773
H -1.858 -0.345 2.776
H -2.552 -0.459 -2.739
H -3.339 -2.027 -1.288
H -4.690 -1.366 0.410
H -3.590 -2.752 2.090
C -0.976 0.968 -2.441
H -2.364 -2.743 -0.019
H -1.369 1.702 -3.145
H 0.367 2.285 -1.670
C -1.569 -0.925 -0.885
C 4.482 0.737 0.523
C -2.036 -1.423 2.676
C 4.037 2.070 -1.805
H 3.818 2.606 -2.719
N -0.972 -2.058 1.895
C -3.418 -1.673 2.082
C -3.649 -1.159 0.662
H 6.505 0.513 -0.121
C 5.527 0.906 -0.358
O 2.236 1.092 1.055
H 1.077 2.628 0.308
N -0.365 1.674 -1.325
C 0.256 0.756 -0.381
C -0.083 -1.133 1.198
H 6.100 1.747 -2.272
H 4.591 0.220 1.464
H -0.243 0.345 -2.979
C -0.791 -0.196 0.221
C 0.956 1.613 0.679
N 3.000 1.914 -0.962
H 1.025 0.138 -0.874
C 3.233 1.268 0.167
H -2.025 -1.828 3.690
H 0.492 -0.523 1.907
H -4.162 -1.228 2.749
H -2.853 0.713 -1.457
C -2.740 -1.798 -0.403

Vibrational wavenumbers, cm⁻¹: 21, 35, 57, 63, 98, 132, 148, 199, 213, 230, 255, 275, 289, 293, 339, 353, 378, 400, 419, 431, 442, 478, 498, 508, 537, 543, 554, 612, 628, 636, 724, 750, 784, 794, 810, 829, 845, 859, 873, 880, 902, 920, 950, 968, 969, 979, 984, 1005, 1006, 1022, 1032, 1055, 1058, 1070, 1081, 1090, 1106, 1122, 1142, 1145, 1152, 1160, 1173, 1174, 1191, 1209, 1225, 1249, 1253, 1275, 1281, 1292, 1302, 1309, 1316, 1319, 1329, 1338, 1349, 1358, 1364, 1369, 1381, 1390, 1396, 1401, 1411, 1420, 1425, 1430, 1470, 1479, 1482, 1488, 1490, 1495, 1502, 1503, 1506, 1511, 1514, 1525, 1620, 1650, 2927, 2929, 2976, 2984, 2991, 3016, 3022, 3025, 3027, 3034, 3046, 3056, 3062, 3071, 3076, 3077, 3078, 3116, 3132, 3177, 3193, 3217, 3222, 3502, 3559
Zero-point energy: 252.8 kcal/mol
Entropy at 298.15 K (vibrations below 60 cm^-1 counted as 60): 554.0 J/(mol K)
Rotational constants (GHz): 0.696, 0.185, 0.159